## Bonds broken and formed, computed (isolated molecules, 298.15 K, bond dissociation enthalpies in kcal/mol, machine-learned potential, ±0.6 kcal/mol)

COCCC(CC=O)c1ccc(OC)cc1 + ClCl → COc1ccc(C(CC=O)CCOCCl)cc1 + Cl
Broken: C-H in COCCC(CC=O)c1ccc(OC)cc1 96.4, Cl-Cl in ClCl 57.8
Formed: C-Cl in COc1ccc(C(CC=O)CCOCCl)cc1 83.3, H-Cl in Cl 103.0
ΔH = 154.2 - 186.3 = -32.1 kcal/mol

COc1ccc(C(CC=O)Cc2cccs2)cc1 + O → OCc1cccs1 + COc1ccc(CCC=O)cc1
Broken: C-C in COc1ccc(C(CC=O)Cc2cccs2)cc1 63.0, O-H in O 118.6
Formed: C-O in OCc1cccs1 78.8, C-H in COc1ccc(CCC=O)cc1 88.0
ΔH = 181.6 - 166.8 = 14.8 kcal/mol

COc1ccc(CC(C)CC=O)cc1 + S → O=CS + COc1ccc(CC(C)C)cc1
Broken: C-C in COc1ccc(CC(C)CC=O)cc1 84.2, S-H in S 90.9
Formed: C-S in O=CS 73.9, C-H in COc1ccc(CC(C)C)cc1 101.7
ΔH = 175.1 - 175.6 = -0.5 kcal/mol

CP(C)CC(CC=O)B(O)O + ClCl → CP(C)CC(Cl)(CC=O)B(O)O + Cl
Broken: C-H in CP(C)CC(CC=O)B(O)O 91.2, Cl-Cl in ClCl 57.8
Formed: C-Cl in CP(C)CC(Cl)(CC=O)B(O)O 73.9, H-Cl in Cl 103.0
ΔH = 149.0 - 176.9 = -27.9 kcal/mol

CS(=O)(=O)C(CC=O)COc1ccccc1 + ClCl → Cl + O=CCC(COc1ccccc1)S(=O)(=O)CCl
Broken: H-C in CS(=O)(=O)C(CC=O)COc1ccccc1 104.9, Cl-Cl in ClCl 57.8
Formed: H-Cl in Cl 103.0, C-Cl in O=CCC(COc1ccccc1)S(=O)(=O)CCl 81.8
ΔH = 162.7 - 184.8 = -22.1 kcal/mol

CS(=O)(=O)CC(CC=O)c1ccccc1 + ClCl → O=CCC(CS(=O)(=O)CCl)c1ccccc1 + Cl
Broken: C-H in CS(=O)(=O)CC(CC=O)c1ccccc1 104.7, Cl-Cl in ClCl 57.8
Formed: C-Cl in O=CCC(CS(=O)(=O)CCl)c1ccccc1 83.1, H-Cl in Cl 103.0
ΔH = 162.5 - 186.1 = -23.6 kcal/mol

CS(=O)(=O)CC(CN)CC=O + ClCl → NCl + CS(=O)(=O)CC(CCl)CC=O
Broken: N-C in CS(=O)(=O)CC(CN)CC=O 87.4, Cl-Cl in ClCl 57.8
Formed: N-Cl in NCl 61.3, C-Cl in CS(=O)(=O)CC(CCl)CC=O 86.1
ΔH = 145.2 - 147.4 = -2.2 kcal/mol